# Bonds broken and formed, computed (gas phase, 298.15 K, bond dissociation enthalpies in kJ/mol, machine-learned potential, ±1.9 kJ/mol)

CSCCC(C)Br + hydrogen bromide, Br → CSCCC(Br)Br + methane, C: ΔH 25.3 kJ/mol
  broken: C-C in CSCCC(C)Br 377.0, Br-H in hydrogen bromide, Br 364.7
  formed: C-Br in CSCCC(Br)Br 278.4, C-H in methane, C 438.0